**Vibrations of N#Cc1cccc(C(=O)[C@H]2CCC[C@H]3CN[C@H](C#CN)[C@@H]32)n1, C17H18N4O (calculated, gas phase, harmonic)**

Harmonic vibrations (cm^-1): 22, 31, 43, 59, 85, 102, 117, 127, 145, 152, 161, 180, 191, 219, 259, 279, 318, 343, 356, 377, 382, 412, 422, 431, 441, 470, 487, 496, 552, 581, 592, 614, 659, 670, 697, 735, 758, 759, 779, 801, 836, 870, 874, 882, 914, 924, 950, 956, 978, 997, 1009, 1022, 1042, 1061, 1076, 1084, 1102, 1110, 1125, 1146, 1155, 1169, 1184, 1205, 1208, 1229, 1242, 1259, 1265, 1272, 1295, 1299, 1305, 1316, 1332, 1349, 1358, 1366, 1375, 1381, 1382, 1410, 1420, 1443, 1466, 1483, 1491, 1492, 1504, 1516, 1616, 1626, 1650, 1744, 2287, 2320, 2992, 3017, 3020, 3026, 3028, 3029, 3051, 3072, 3074, 3083, 3098, 3104, 3202, 3218, 3226, 3540, 3557, 3636
Zero-point energy: 205.4 kcal/mol
Entropy at 298.15 K (vibrations below 60 cm^-1 counted as 60): 603.1 J/(mol K)
Rotational constants (GHz): 0.458, 0.205, 0.187